Calculated electron affinities of radicals (gas phase, 298.15 K, ±0.5 kcal/mol)

radical: anion | electron affinity (kcal/mol)
- CSCC([O])(O)C(N)=O: CSCC([O-])(O)C(N)=O | 68.5
- CSCC(O)(O)C([NH])=O: CSCC(O)(O)C([NH-])=O | 83.3